Geometry (calculated, gas phase, Å, at the energy minimum)

**C=C[C@@H](O/C=C/CCO)C(C)(C)C, C11H20O2**

Rotational constants (GHz): 1.270, 0.404, 0.352

33
C=C[C@@H](O/C=C/CCO)C(C)(C)C
C -2.707 0.670 1.577
C -2.053 -0.293 0.588
H 1.488 -1.476 -1.606
C -0.525 -0.080 0.607
H 1.132 -1.995 1.718
H -3.790 0.626 1.467
C 0.869 -1.184 2.381
H -3.486 -1.856 0.960
C -2.403 -1.731 0.960
C 1.231 -0.729 -0.866
H 1.806 1.020 0.159
H -2.395 1.700 1.394
O 2.208 1.499 -3.307
C 2.047 0.298 -0.610
H -2.466 0.414 2.608
H 3.544 -0.389 -1.968
O 0.037 -1.027 -0.297
H 1.425 1.183 -2.845
C -2.564 0.017 -0.818
C 3.211 1.693 -2.327
C 0.085 -0.188 1.976
H 4.151 0.671 -0.696
H -0.153 0.619 2.658
H -2.032 -1.981 1.954
H -0.337 0.927 0.215
H 1.267 -1.201 3.385
H 3.018 2.606 -1.753
H -1.975 -2.433 0.247
H -2.092 -0.628 -1.557
C 3.316 0.502 -1.381
H -3.642 -0.137 -0.867
H 4.144 1.829 -2.870
H -2.359 1.055 -1.085

**C=C[C@@H](O/C=C/CCO)C1CC1, C10H16O2**

Rotational constants (GHz): 2.187, 0.409, 0.370

28
C=C[C@@H](O/C=C/CCO)C1CC1
C 2.371 -0.397 3.157
O -3.094 0.814 -1.828
H -0.606 -0.209 2.780
H 0.364 -1.779 1.182
H 2.176 1.469 1.983
C 2.774 0.576 2.086
H -2.344 0.850 -1.225
H 3.824 0.694 1.870
C -0.237 0.148 1.826
C 2.131 -0.725 1.710
H 3.146 -0.948 3.667
H -2.049 -1.490 -2.681
H 2.783 -1.469 1.275
O 0.883 -0.406 -0.253
C -0.187 -0.744 -1.023
C -0.378 -0.238 -2.241
H -2.113 1.431 -3.547
C -1.561 -0.601 -3.083
C -0.666 1.312 1.341
H -0.863 -1.478 -0.595
C 0.743 -0.750 1.126
C -2.576 0.537 -3.116
H -3.429 0.267 -3.736
H 0.322 0.501 -2.614
H -1.377 1.914 1.888
H -0.313 1.682 0.388
H -1.250 -0.826 -4.106
H 1.523 -0.135 3.770

**C=C[C@@H](O/C=C\CCO)C1CC1, C10H16O2**

Rotational constants (GHz): 1.467, 0.519, 0.493

28
C=C[C@@H](O/C=C\CCO)C1CC1
H -0.884 2.544 -2.986
C -0.963 1.822 -2.170
O -2.615 0.760 -0.723
C -0.352 0.515 -2.570
H 0.838 -1.178 -2.106
C -0.275 -1.141 0.884
H -2.981 1.266 -2.699
H -1.742 -2.624 1.185
H 1.267 -1.499 3.067
H 1.563 -1.631 -0.062
H -2.879 2.586 -1.529
H -2.095 -0.029 -0.904
O 0.949 0.261 -0.615
H 0.421 0.811 2.641
H 2.947 -0.847 3.338
C 1.998 -0.739 2.837
H -0.442 2.228 -1.305
C 2.004 -0.188 1.440
C 1.485 0.650 2.572
C 1.087 -0.754 0.393
H 2.090 1.485 2.886
C -2.437 1.636 -1.823
H -0.146 -3.199 0.452
C -0.747 -2.386 0.837
H -0.624 0.087 -3.527
H -0.899 -0.333 1.249
H 2.966 0.100 1.039
C 0.468 -0.203 -1.801

**C=C[C@@H](O/C=C/CCO)N(C)C, C9H17NO2**

Rotational constants (GHz): 1.698, 0.381, 0.349

29
C=C[C@@H](O/C=C/CCO)N(C)C
H -1.507 1.802 -0.452
C 2.144 -0.827 -1.179
C 0.282 4.140 -0.325
C -0.660 1.874 0.222
C -0.006 0.757 0.541
C -0.268 3.217 0.755
H 1.505 -0.028 -1.525
N -0.294 -2.779 0.418
H 0.837 0.764 1.226
H 0.633 -1.388 1.582
H -1.082 -4.150 -0.928
H -1.179 -2.508 2.290
H -1.127 3.706 1.219
H -1.361 -2.462 -1.398
C 1.757 -1.649 -0.207
C 0.443 -1.562 0.516
H -1.890 -3.785 1.298
H 2.402 -2.450 0.131
C -1.468 -2.781 1.276
H 3.109 -0.943 -1.649
H -2.239 -2.083 0.933
H -0.850 3.603 -1.808
H 0.251 -3.181 -1.563
H 1.187 3.701 -0.757
H 0.545 5.105 0.104
C -0.642 -3.154 -0.945
H 0.498 3.096 1.526
O -0.348 -0.457 0.037
O -0.669 4.420 -1.340